# Bond strengths of O=[N+]([O-])COC=Cc1ccco1, computed (gas phase, 298.15 K, machine-learned potential, ±0.5 kcal/mol)

bond	radicals formed	bond dissociation enthalpy (kcal/mol)
C-C	[CH]=COC[N+](=O)[O-] + [c]1ccco1	126.8
C-H	O=[N+]([O-])COC=Cc1[c]cco1 + hydrogen atom, [H]	120.3
C-H	O=[N+]([O-])COC=Cc1cc[c]o1 + hydrogen atom, [H]	120.1
C-H	O=[N+]([O-])COC=Cc1c[c]co1 + hydrogen atom, [H]	120.0
C-H	O=[N+]([O-])CO[C]=Cc1ccco1 + hydrogen atom, [H]	111.5
C-H	O=[N+]([O-])COC=[C]c1ccco1 + hydrogen atom, [H]	101.8
C-O	[O]C[N+](=O)[O-] + [CH]=Cc1ccco1	100.6
C-H	O=[N+]([O-])[CH]OC=Cc1ccco1 + hydrogen atom, [H]	94.8
C-N	O=[N+][O-] + [CH2]OC=Cc1ccco1	57.1
C-O	[CH2][N+](=O)[O-] + [O]C=Cc1ccco1	51.4